Reaction energies (calculated, gas phase, 298.15 K, ±3 kJ/mol)

| reaction | ΔH (kJ/mol) | Gibbs energy of reaction (kJ/mol) |
| --- | --- | --- |
| N#CC1CCCC(CN)N1 + chlorine (ClCl) → N#CC1CCC(Cl)C(CN)N1 + hydrogen chloride (Cl) | -135.4 | -132.6 |
| CSC1CC(S(C)(=O)=O)CCC1=O + hydroxylamine (NO) → CSC1CC(S(C)(=O)=O)CCC1=NO + water (O) | -32.5 | -23.8 |
| O=[N+]([O-])c1ccncc1Cc1ccccc1 + methane (C) → toluene (Cc1ccccc1) + Cc1cnccc1[N+](=O)[O-] | 10.2 | -4.0 |
| O=CCC(=O)NCS + hydrogen cyanide (C#N) → N#CC(O)CC(=O)NCS | -62.9 | -14.5 |
| NC1CCN(c2ccccc2)C(=O)C1 + chlorine (ClCl) → NC1(Cl)CCN(c2ccccc2)C(=O)C1 + hydrogen chloride (Cl) | -153.1 | -149.0 |
| C=CCCOCOCc1ccco1 + nitric acid (O[N+](=O)[O-]) → C=CCCOCOCc1ccc([N+](=O)[O-])o1 + water (O) | -110.8 | -100.9 |
| CN(C)c1ncccc1C(F)(F)F + chlorine (ClCl) → CN(C)c1ncc(Cl)cc1C(F)(F)F + hydrogen chloride (Cl) | -115.2 | -113.2 |
| CCc1cnccc1F + chlorine (ClCl) → CCc1cnc(Cl)cc1F + hydrogen chloride (Cl) | -126.2 | -124.0 |
| ClCc1ccc[nH]1 + methane (C) → chloromethane (CCl) + Cc1ccc[nH]1 | 15.4 | 9.7 |
| O=C(NCC(F)(F)F)NCC(F)(F)F + water (O) → NCC(F)(F)F + O=C(O)NCC(F)(F)F | 5.6 | -4.0 |
| COC1CCCC1OS(=O)(=O)O + chlorine (ClCl) → COC1C(Cl)CCC1OS(=O)(=O)O + hydrogen chloride (Cl) | -116.5 | -114.2 |